Bonds broken and formed (calculated, isolated molecules, 298.15 K, bond dissociation enthalpies in kJ/mol, ±2 kJ/mol):

CCC(O)C(O)COC + hydrogen peroxide, OO → COCC(O)O + CCC(O)O
Broken: C-C in CCC(O)C(O)COC 357, O-O in hydrogen peroxide, OO 210
Formed: C-O in COCC(O)O 411, C-O in CCC(O)O 420
ΔH = 567 - 831 = -264 kJ/mol